# Computed proton affinities of C#CCCOC(=O)C=CCO (gas phase, 298.15 K, machine-learned potential, ±0.02 eV)

ion formed: atom, proton affinity (eV)
C#CCCOC(=[OH+])C=CCO: O, 9.025